Geometry, calculated (isolated molecules, Å, at the energy minimum)

**CN(c1c[nH]c(SCC2N[C@@H]3CCCC[C@H]3N2)n1)c1ncncn1, C15H22N8S**

46
CN(c1c[nH]c(SCC2N[C@@H]3CCCC[C@H]3N2)n1)c1ncncn1
H -3.008 -0.887 0.955
H -2.467 3.330 -1.312
H 0.611 0.846 -0.486
C 1.831 0.237 1.098
H 6.679 -4.565 -2.602
H 2.109 -0.639 -1.994
H 5.637 -3.045 0.806
N 4.160 -1.973 -0.174
H 4.175 -2.726 1.777
C -0.514 0.376 2.543
C 2.224 -0.509 -0.939
H -1.085 1.041 3.194
C 4.241 -2.729 -3.582
C 5.851 -3.868 -2.564
N -1.231 1.365 0.360
H -0.400 -0.580 3.050
H 5.322 -1.425 1.480
C 3.103 -1.059 -0.028
C -4.883 0.972 0.830
H -5.026 0.247 0.023
N 1.436 0.329 -0.194
H 3.702 -2.460 -4.482
C -3.412 1.087 1.150
H -2.837 3.664 0.379
H -4.889 3.944 -0.998
H -0.922 2.159 0.915
C 4.519 -2.512 -1.362
N 5.241 -3.595 -3.722
H -0.853 -0.684 0.714
H -6.415 2.309 0.085
C -1.281 0.169 1.243
H -2.831 0.899 -0.886
H -3.289 1.827 1.952
C 4.875 -2.319 1.053
H -5.318 3.035 1.241
N 3.827 -2.157 -2.461
C -4.533 2.941 -0.762
N 2.848 -0.593 1.233
H -5.453 0.623 1.692
H -4.688 2.334 -1.659
C -5.367 2.357 0.384
N 5.556 -3.377 -1.375
C -2.620 1.578 -0.050
S 1.105 1.185 2.374
C -3.032 2.975 -0.449
N -2.699 -0.126 1.548

Rotational constants (GHz): 0.506, 0.085, 0.078

**CN(c1c[nH]c(SC[C@H]2N[C@H]3CCCC[C@H]3N2)n1)c1ncncn1, C15H22N8S**

46
CN(c1c[nH]c(SC[C@H]2N[C@H]3CCCC[C@H]3N2)n1)c1ncncn1
C 3.575 3.002 -4.000
C 2.361 1.368 -3.048
H -0.339 -0.416 2.806
H 1.413 -2.131 3.228
N -2.092 -0.813 0.488
C 0.917 1.786 -1.145
H 4.164 0.208 -5.458
C 0.453 -2.407 2.789
H 1.353 -3.124 0.950
H 0.803 -1.456 0.902
H 0.036 4.265 0.592
N 2.690 2.672 -3.070
H 3.860 4.046 -4.040
H -0.742 -2.900 -0.421
H -4.041 -0.274 0.953
H 1.524 -0.971 -1.257
C -0.283 2.193 0.588
H 1.538 3.917 -1.454
H -0.684 -1.294 4.277
S -1.308 2.065 1.993
C -1.966 -2.114 1.146
H 0.203 -3.403 3.171
C -2.844 1.430 1.252
N 4.146 2.191 -4.887
C -3.024 -0.079 1.319
N 0.131 1.206 -0.183
N 1.459 0.946 -2.128
C -1.991 -1.764 2.646
N 2.873 0.448 -3.890
H -2.902 1.782 0.223
H -2.406 -2.588 3.232
H -0.929 -3.965 0.961
C -0.770 -2.923 0.670
H -3.812 -0.902 3.026
N 0.227 3.375 0.170
H -1.194 -0.337 0.446
H -2.881 -2.672 0.920
C 0.552 -2.455 1.269
C -0.614 -1.399 3.194
H 1.331 -0.922 -3.020
H -0.033 -0.501 -1.946
C 3.739 0.924 -4.766
C 1.043 -0.455 -2.087
C 1.011 3.144 -0.937
H -3.642 1.901 1.825
N -2.903 -0.603 2.703

Rotational constants (GHz): 0.427, 0.125, 0.107

**CN(c1c[nH]c2c(Oc3ccnnc3)cccc12)[C@@H]1CCCS1, C17H18N4OS**

41
CN(c1c[nH]c2c(Oc3ccnnc3)cccc12)[C@@H]1CCCS1
H -1.647 1.301 -1.708
C 0.375 -0.131 0.497
H 0.356 -3.288 -3.191
C -1.032 0.955 -0.897
C -0.266 4.798 3.313
C -0.228 -0.152 -0.809
H -2.194 -3.929 -3.607
C 1.302 -0.949 1.159
C 1.173 0.522 3.091
C 1.772 5.166 1.691
O -0.251 2.463 3.064
N 0.013 -1.135 -1.790
N 1.202 6.223 2.257
H -0.876 -5.200 -1.165
N 0.168 6.026 3.082
C -0.809 -4.765 -2.163
H 1.722 -1.815 0.665
H -0.035 -1.439 -3.860
S -2.315 -2.670 -1.541
H -1.448 -0.582 -3.235
C 1.373 3.843 1.886
C -0.125 1.015 1.145
H -0.502 -5.548 -2.857
C -0.470 -2.443 -1.390
H -0.256 -2.543 -0.329
C 0.278 1.340 2.439
H 1.878 3.022 1.399
H -1.104 4.701 3.989
H -1.471 2.507 0.494
H 0.132 0.236 -3.338
C 0.166 -3.598 -2.163
H 1.476 0.775 4.096
H 1.127 -3.853 -1.717
H -2.992 -4.833 -2.309
C -2.159 -4.175 -2.545
N -0.959 1.671 0.285
C 1.685 -0.620 2.446
H 2.398 -1.240 2.970
C -0.366 -0.708 -3.127
H 2.603 5.393 1.037
C 0.304 3.658 2.734

Rotational constants (GHz): 0.678, 0.107, 0.102

**CN(c1c[nH]cc1Cl)c1c(O)cnc2cc(N)[nH]c12, C12H12ClN5O**

31
CN(c1c[nH]cc1Cl)c1c(O)cnc2cc(N)[nH]c12
C 1.774 -1.648 1.191
H -0.408 -0.235 -1.577
C -3.273 0.069 -0.216
H -1.793 0.740 4.047
N 2.613 0.399 -2.383
C 0.012 -0.017 1.279
C 2.159 1.642 -2.050
C -2.499 -0.220 -1.300
H 1.543 0.456 3.012
C -1.074 -0.063 0.418
O 0.723 0.409 3.520
C 1.633 1.558 -0.786
H 2.244 2.485 -2.710
H 3.084 0.172 -3.237
H -3.798 -0.239 -2.817
N -1.171 -0.345 -0.930
C -1.601 0.506 3.008
C 1.766 0.213 -0.335
N -2.810 -0.349 -2.655
H -2.504 -1.232 -3.039
H -4.343 0.166 -0.198
N 1.372 -0.269 0.924
C -2.378 0.186 0.904
H 1.487 -1.902 2.208
N -2.649 0.449 2.186
H 2.679 -1.513 -1.421
C 2.379 -0.484 -1.356
Cl 0.962 2.853 0.109
H 1.295 -2.355 0.506
H 2.856 -1.730 1.095
C -0.280 0.299 2.603

Rotational constants (GHz): 0.440, 0.349, 0.264

**CN(c1c[nH]cn1)[C@@H]1SCC[C@@H]2C[C@@H](OC(F)(F)F)S[C@H]21, C12H16F3N3OS2**

37
CN(c1c[nH]cn1)[C@@H]1SCC[C@@H]2C[C@@H](OC(F)(F)F)S[C@H]21
S 0.689 1.440 -1.189
C 0.287 -0.892 2.896
N -3.665 -2.976 -1.838
H 0.058 -1.066 3.946
C -3.686 -1.676 -1.368
O 3.353 0.951 -1.034
C 2.344 1.891 -0.593
F 4.645 2.382 -2.145
F 3.066 1.391 -3.201
S -1.321 -0.786 2.069
H -2.319 1.719 0.047
H -0.141 -1.217 0.001
H 2.083 0.228 3.251
C -0.731 -0.376 0.362
H 3.314 1.705 1.318
C 3.938 1.242 -2.201
H -4.585 -1.092 -1.333
H -3.391 1.006 -1.152
N -1.838 -0.223 -0.543
H -0.416 1.665 0.937
H -3.513 0.506 0.550
H 1.853 2.711 1.321
H 1.896 -0.289 0.823
C 1.419 0.605 1.242
C 0.139 0.859 0.454
H -2.105 -4.419 -2.027
C -2.820 0.801 -0.247
F 4.768 0.262 -2.508
H 0.819 -1.768 2.520
H -4.452 -3.492 -2.183
H 2.612 2.879 -0.958
C -2.395 -3.425 -1.735
N -1.590 -2.511 -1.247
C -2.383 -1.415 -1.019
C 1.139 0.358 2.715
C 2.304 1.800 0.923
H 0.626 1.221 3.148

Rotational constants (GHz): 0.402, 0.155, 0.130